Geometry (computed, isolated molecules, Å, at the energy minimum)

C1=CC=CC(c2ccco2)C=C1, C11H10O

22
C1=CC=CC(c2ccco2)C=C1 C11H10O
O -1.144 -1.771 -0.886
C -1.027 -0.412 -0.926
C -2.624 -1.007 -2.372
C -1.908 0.104 -1.818
H 1.594 2.338 2.873
C -0.265 -0.081 1.428
C 1.445 1.560 2.134
C -2.121 -2.111 -1.772
C -0.010 0.195 -0.031
H -0.982 -0.847 1.691
C 2.453 0.381 0.181
H 3.204 2.150 1.171
H -2.334 -3.160 -1.856
H -3.404 -0.984 -3.112
H -0.042 1.279 -0.181
C 2.376 1.452 1.149
H -2.030 1.148 -2.049
H 0.087 0.473 3.415
C 1.391 -0.274 -0.323
H 3.445 0.082 -0.136
H 1.525 -1.138 -0.960
C 0.373 0.623 2.381

Rotational constants (GHz): 2.607, 0.557, 0.527

C#Cc1ccc(C(C)(C)C)cc1, C12H14

26
C#Cc1ccc(C(C)(C)C)cc1 C12H14
H -0.723 -0.785 -1.817
H 1.898 -0.919 2.008
H 0.394 -2.584 -1.001
H -2.803 0.496 -1.658
H -5.437 3.361 0.448
C -3.507 2.179 0.296
H 1.490 -0.650 -2.280
C 0.112 -0.044 0.024
H 0.528 -2.655 0.757
H 3.027 -1.051 -1.514
H 2.377 0.590 -1.393
C -2.291 1.432 0.203
H -1.485 2.187 2.039
C 2.347 -0.628 1.058
H 1.951 -2.945 -0.254
H 3.244 -1.231 0.914
C -4.535 2.808 0.376
C 1.041 -2.351 -0.156
H 2.654 0.416 1.125
H 0.596 0.912 1.889
C -1.315 1.535 1.195
C -2.055 0.584 -0.884
C -0.135 0.806 1.102
C 2.112 -0.467 -1.405
C -0.876 -0.137 -0.965
C 1.392 -0.860 -0.109

Rotational constants (GHz): 2.578, 0.485, 0.448

O=C(O)C/C(=N/O)[C@@H]1CO1, C5H7NO4

17
O=C(O)C/C(=N/O)[C@@H]1CO1 C5H7NO4
H 1.643 -2.564 0.493
H 1.832 -0.312 1.524
C 0.482 0.733 0.173
H -1.388 0.927 1.193
C -1.761 0.040 -0.692
H 0.446 -1.905 -0.753
H -1.171 2.001 -0.190
O 2.576 1.273 -0.260
O -3.070 0.051 -0.385
C 1.019 -0.487 0.830
O -1.305 -0.625 -1.585
H 3.014 2.023 -0.669
C -0.989 0.993 0.182
H -3.500 -0.550 -1.006
C 0.915 -1.813 0.216
O 0.033 -1.419 1.274
N 1.224 1.634 -0.345

Rotational constants (GHz): 2.006, 1.023, 0.815